## Isomers of C11H23N7O3 (computed, gas phase, 298.15 K, from a machine-learned potential, ±0.3 kcal/mol)

| isomer | enthalpy above the lowest of these (kcal/mol) |
| --- | --- |
| COCNN[C@@H]1O[C@H]1N(C)CC(C)(C)c1nc(NN)no1 | 0.0 |
| COCNN[C@@H]1O[C@@H]1N(C)CC(C)(C)c1nc(NN)no1 | 0.2 |